**Computed bond lengths and angles of O=C(Nc1ccccc1)n1nccn1 (isolated molecules, atoms numbered as in the SMILES, hydrogens last)**

bond	length (Å)
O1=C2	1.199
C2-N3	1.351
N3-C4	1.407
C4:C5	1.394
C5:C6	1.391
C6:C7	1.389
C7:C8	1.391
C8:C9	1.386
C2-N10	1.447
N10:N11	1.326
N11:C12	1.326
C12:C13	1.405
C13:N14	1.325
C9:C4	1.396
N14:N10	1.336
N3-H15	1.009
C5-H16	1.076
C6-H17	1.081
C7-H18	1.080
C8-H19	1.081
C9-H20	1.083
C12-H21	1.074
C13-H22	1.075

angle	value (degrees)
O1-C2-N3	129.2
O1-C2-N10	120.5
N3-C2-N10	110.2
C2-N3-C4	127.1
N3-C4-C5	123.3
N3-C4-C9	116.6
C5-C4-C9	120.1
C4-C5-C6	119.0
C5-C6-C7	121.3
C6-C7-C8	119.3
C7-C8-C9	120.2
C8-C9-C4	120.2
C2-N10-N11	121.7
C2-N10-N14	122.6